Computed conformers of C[C@H]1[C@H](F)C[C@H]2[C@@H](NC(=O)c3nnns3)[C@H](O)NCC[C@@]12O (gas phase, atoms numbered as in the SMILES, hydrogens last, ±0.1 kcal/mol)

conformer: shape, relative energy (kcal/mol)
1: C6-C7-N8-C9 -75°; C7-N8-C9-O10 -6°; N8-C9-C11-N12 -5°; C7-C16-O17-H34 53°; C20-C21-O22-H40 -162°, 0.00
2: C6-C7-N8-C9 -155°; C7-N8-C9-O10 -5°; N8-C9-C11-N12 0°; C7-C16-O17-H34 39°; C20-C21-O22-H40 -36°; hydrogen bond O17-H···O10 1.88 Å, 0.02
3: C6-C7-N8-C9 -169°; C7-N8-C9-O10 -2°; N8-C9-C11-N12 -1°; C7-C16-O17-H34 56°; C20-C21-O22-H40 174°; hydrogen bond O17-H···O10 1.98 Å, 0.31
4: C6-C7-N8-C9 -68°; C7-N8-C9-O10 6°; N8-C9-C11-N12 1°; C7-C16-O17-H34 -73°; C20-C21-O22-H40 -169°, 3.77
5: C6-C7-N8-C9 -146°; C7-N8-C9-O10 1°; N8-C9-C11-N12 1°; C7-C16-O17-H34 -50°; C20-C21-O22-H40 172°; hydrogen bond O17-H···O10 2.29 Å, 4.07